Acidities (computed, gas phase, 298.15 K, machine-learned potential, ±0.02 eV)

CN(C)C1OCCC1N:

| ion formed | atom | deprotonation enthalpy (eV) |
| --- | --- | --- |
| CN(C)C1OCCC1[NH-] | N | 16.846 |

CON1CC(C)CC1=O:

| ion formed | atom | deprotonation enthalpy (eV) |
| --- | --- | --- |
| CON1CC(C)[CH-]C1=O | C | 15.885 |

C#CCC#CCC:

| ion formed | atom | deprotonation enthalpy (eV) |
| --- | --- | --- |
| [C-]#CCC#CCC | C | 16.414 |

CC(C)c1cocc1N:

| ion formed | atom | deprotonation enthalpy (eV) |
| --- | --- | --- |
| CC(C)c1cocc1[NH-] | N | 16.099 |

CNC(=O)C(N)C1CC1:

| ion formed | atom | deprotonation enthalpy (eV) |
| --- | --- | --- |
| C[N-]C(=O)C(N)C1CC1 | N | 15.501 |
| CNC(=O)C([NH-])C1CC1 | N | 16.317 |
| CNC(=O)[C-](N)C1CC1 | C | 16.364 |